Bond dissociation enthalpy by substituent, calculated (isolated molecules, 298.15 K, from a machine-learned potential, ±2 kJ/mol)

{"substituent": "allyl", "molecule": "C=CCCN(C)C(=O)CP(C)C", "product": "[CH2]N(CCC=C)C(=O)CP(C)C + [H]", "bond_dissociation_enthalpy_kj_per_mol": 388}
{"substituent": "H", "molecule": "CN(C)C(=O)CP(C)C", "product": "[CH2]N(C)C(=O)CP(C)C + [H]", "bond_dissociation_enthalpy_kj_per_mol": 388}
{"substituent": "trifluoromethyl", "molecule": "CN(CC(F)(F)F)C(=O)CP(C)C", "product": "[CH2]N(CC(F)(F)F)C(=O)CP(C)C + [H]", "bond_dissociation_enthalpy_kj_per_mol": 393}
{"substituent": "ethynyl", "molecule": "C#CCN(C)C(=O)CP(C)C", "product": "C#CCN([CH2])C(=O)CP(C)C + [H]", "bond_dissociation_enthalpy_kj_per_mol": 393}
{"substituent": "nitro", "molecule": "CN(C[N+](=O)[O-])C(=O)CP(C)C", "product": "[CH2]N(C[N+](=O)[O-])C(=O)CP(C)C + [H]", "bond_dissociation_enthalpy_kj_per_mol": 399}

{"substituent": "ethynyl", "molecule": "C#CCC(=N)OCC(C)C", "product": "C#C[CH]C(=N)OCC(C)C + [H]", "bond_dissociation_enthalpy_kj_per_mol": 358}
{"substituent": "4-(trifluoromethyl)phenyl", "molecule": "CC(C)COC(=N)Cc1ccc(C(F)(F)F)cc1", "product": "CC(C)COC(=N)[CH]c1ccc(C(F)(F)F)cc1 + [H]", "bond_dissociation_enthalpy_kj_per_mol": 366}
{"substituent": "carboxy", "molecule": "CC(C)COC(=N)CC(=O)O", "product": "CC(C)COC(=N)[CH]C(=O)O + [H]", "bond_dissociation_enthalpy_kj_per_mol": 379}
{"substituent": "methylsulfinyl", "molecule": "CC(C)COC(=N)CS(C)=O", "product": "CC(C)COC(=N)[CH]S(C)=O + [H]", "bond_dissociation_enthalpy_kj_per_mol": 397}
{"substituent": "H", "molecule": "CC(=N)OCC(C)C", "product": "[CH2]C(=N)OCC(C)C + [H]", "bond_dissociation_enthalpy_kj_per_mol": 403}

{"substituent": "tert-butyl", "molecule": "COC(=O)c1cccc(C(=O)NCC(C)(C)C)c1", "product": "COC(=O)c1cc[c]c(C(=O)NCC(C)(C)C)c1 + [H]", "bond_dissociation_enthalpy_kj_per_mol": 466}
{"substituent": "chloro", "molecule": "COC(=O)c1cccc(C(=O)NCCl)c1", "product": "COC(=O)c1cc[c]c(C(=O)NCCl)c1 + [H]", "bond_dissociation_enthalpy_kj_per_mol": 466}
{"substituent": "methyl", "molecule": "CCNC(=O)c1cccc(C(=O)OC)c1", "product": "CCNC(=O)c1[c]ccc(C(=O)OC)c1 + [H]", "bond_dissociation_enthalpy_kj_per_mol": 467}
{"substituent": "acetyl", "molecule": "COC(=O)c1cccc(C(=O)NCC(C)=O)c1", "product": "COC(=O)c1cc[c]c(C(=O)NCC(C)=O)c1 + [H]", "bond_dissociation_enthalpy_kj_per_mol": 467}
{"substituent": "hydroxy", "molecule": "COC(=O)c1cccc(C(=O)NCO)c1", "product": "COC(=O)c1cc[c]c(C(=O)NCO)c1 + [H]", "bond_dissociation_enthalpy_kj_per_mol": 468}